Interaction energies, calculated (gas phase, molecules kept rigid in the shapes that they have in contact, zero with the same shapes far apart, ±0.1 kcal/mol):

**CC(=O)OC=S and C1CCOC1 (tetrahydrofuran), C···O**

| distance (Å) | interaction energy (kcal/mol) |
| --- | --- |
| 2.40 | -3.9 |
| 2.60 | -7.0 |
| 2.80 | -7.7 |
| 3.00 | -7.3 |
| 3.20 | -6.4 |
| 3.50 | -5.0 |
| 3.80 | -3.8 |
| 4.30 | -2.4 |
| 4.80 | -1.6 |
| 5.80 | -0.7 |
| 6.80 | -0.4 |
| 8.80 | -0.1 |

**NCC[N+](=O)[O-] and CN(C)C (trimethylamine), H···N**

| distance (Å) | interaction energy (kcal/mol) |
| --- | --- |
| 1.69 | -3.6 |
| 1.89 | -7.1 |
| 2.09 | -7.9 |
| 2.29 | -7.4 |
| 2.49 | -6.5 |
| 2.79 | -4.9 |
| 3.09 | -3.5 |
| 3.59 | -1.9 |
| 4.09 | -1.0 |
| 5.09 | -0.2 |
| 6.09 | 0.0 |
| 8.09 | 0.0 |

**C=C/C=C/F and CN(C)C (trimethylamine), C···N**

| distance (Å) | interaction energy (kcal/mol) |
| --- | --- |
| 2.98 | -2.1 |
| 3.18 | -3.8 |
| 3.38 | -4.2 |
| 3.58 | -4.0 |
| 3.78 | -3.5 |
| 4.08 | -2.8 |
| 4.38 | -2.1 |
| 4.88 | -1.3 |
| 5.38 | -0.8 |
| 6.38 | -0.4 |
| 7.38 | -0.2 |
| 9.38 | -0.1 |

**CCCBr and CNC (dimethylamine), Br···H**

| distance (Å) | interaction energy (kcal/mol) |
| --- | --- |
| 2.43 | -2.5 |
| 2.63 | -4.2 |
| 2.83 | -4.6 |
| 3.03 | -4.4 |
| 3.23 | -3.9 |
| 3.53 | -3.1 |
| 3.83 | -2.4 |
| 4.33 | -1.5 |
| 4.83 | -1.0 |
| 5.83 | -0.4 |
| 6.83 | -0.2 |
| 8.83 | -0.1 |